Calculated electron affinities of radicals (gas phase, 298.15 K, ±0.02 eV)

| radical | anion | electron affinity (eV) |
| --- | --- | --- |
| [C]#Cc1ccc2nc(C=O)[nH]c2c1 | [C-]#Cc1ccc2nc(C=O)[nH]c2c1 | 3.481 |
| C#Cc1ccc2c(c1)[N]C(C=O)=N2 | C#Cc1ccc2nc(C=O)[n-]c2c1 | 3.788 |